Calculated positions (Å), relaxed molecules. Atoms in the order of the SMILES, hydrogens last

O=C(O)/C=C\[C@H](O)Cc1ccccc1:

atom x y z
O1 -2.452 0.364 1.448
C2 -3.161 -0.603 1.304
O3 -4.315 -0.755 1.986
C4 -2.920 -1.747 0.409
C5 -1.923 -1.792 -0.484
C6 -0.877 -0.753 -0.727
O7 -0.409 -0.979 -2.049
C8 0.266 -0.877 0.292
C9 1.298 0.189 0.055
C10 2.456 -0.074 -0.674
C11 3.377 0.938 -0.936
C12 3.146 2.225 -0.470
C13 1.991 2.498 0.259
C14 1.073 1.489 0.517
H15 -4.401 0.028 2.545
H16 -3.615 -2.568 0.492
H17 -1.831 -2.671 -1.109
H18 -1.310 0.245 -0.638
H19 0.299 -0.350 -2.216
H20 -0.156 -0.779 1.291
H21 0.708 -1.870 0.193
H22 2.641 -1.080 -1.030
H23 4.274 0.717 -1.498
H24 3.860 3.011 -0.670
H25 1.808 3.498 0.626
H26 0.173 1.698 1.081

Bonds of each atom but hydrogen, with their lengths:
O1: C2 1.208
C2: O1 1.208, O3 1.349, C4 1.472
O3: C2 1.349, H15 0.966
C4: C2 1.472, C5 1.339, H16 1.079
C5: C4 1.339, C6 1.494, H17 1.082
C6: C5 1.494, O7 1.420, C8 1.536, H18 1.092
O7: C6 1.420, H19 0.962
C8: C6 1.536, C9 1.503, H20 1.089, H21 1.091
C9: C8 1.503, C10 1.393, C14 1.398
C10: C9 1.393, C11 1.393, H22 1.083
C11: C10 1.393, C12 1.388, H23 1.081
C12: C11 1.388, C13 1.393, H24 1.081
C13: C12 1.393, C14 1.388, H25 1.081
C14: C9 1.398, C13 1.388, H26 1.082

Double bonds: O1=C2, C4=C5
Aromatic bonds: C9:C10, C9:C14, C10:C11, C11:C12, C12:C13, C13:C14

Angles: O1–C2–O3 122°, O1–C2–C4 127°, O3–C2–C4 111°, C2–C4–C5 124°, C4–C5–C6 127°, C5–C6–O7 106°, C5–C6–C8 111°, O7–C6–C8 111°, C6–C8–C9 110°, C8–C9–C10 121°, C8–C9–C14 120°, C10–C9–C14 119°, C9–C10–C11 121°, C10–C11–C12 120°, C11–C12–C13 120°, C12–C13–C14 120°, C9–C14–C13 121°

O=C1N[C@H](c2ccc(F)cc2)[C@@H]1F:

atom x y z
O1 0.539 -3.877 0.915
C2 0.319 -2.711 1.085
N3 -0.818 -1.949 1.040
C4 -0.175 -0.654 1.277
C5 -0.213 0.325 0.143
C6 -0.113 -0.098 -1.183
C7 -0.119 0.822 -2.221
C8 -0.223 2.167 -1.914
F9 -0.233 3.060 -2.915
C10 -0.323 2.623 -0.613
C11 -0.319 1.686 0.414
C12 1.150 -1.463 1.458
F13 2.159 -1.148 0.600
H14 -1.780 -2.197 0.879
H15 -0.505 -0.176 2.199
H16 -0.031 -1.152 -1.408
H17 -0.043 0.513 -3.253
H18 -0.408 3.681 -0.418
H19 -0.402 2.023 1.439
H20 1.536 -1.473 2.475

Bonds of each atom but hydrogen, with their lengths:
O1: C2 1.199
C2: O1 1.199, N3 1.369, C12 1.545
N3: C2 1.369, C4 1.465, H14 1.006
C4: N3 1.465, C5 1.499, C12 1.563, H15 1.090
C5: C4 1.499, C6 1.395, C11 1.392
C6: C5 1.395, C7 1.387, H16 1.081
C7: C6 1.387, C8 1.384, H17 1.080
C8: C7 1.384, F9 1.341, C10 1.382
F9: C8 1.341
C10: C8 1.382, C11 1.390, H18 1.079
C11: C5 1.392, C10 1.390, H19 1.082
C12: C2 1.545, C4 1.563, F13 1.361, H20 1.088
F13: C12 1.361

Double bond: O1=C2
Aromatic bonds: C5:C6, C5:C11, C6:C7, C7:C8, C8:C10, C10:C11

Angles: O1–C2–N3 134°, O1–C2–C12 136°, N3–C2–C12 90°, C2–N3–C4 97°, N3–C4–C5 116°, N3–C4–C12 86°, C5–C4–C12 117°, C4–C5–C6 121°, C4–C5–C11 120°, C6–C5–C11 119°, C5–C6–C7 121°, C6–C7–C8 119°, C7–C8–F9 119°, C7–C8–C10 122°, F9–C8–C10 119°, C8–C10–C11 118°, C5–C11–C10 121°, C2–C12–C4 86°, C2–C12–F13 116°, C4–C12–F13 116°

C/C(=C\CF)c1ccncc1:

atom x y z
C1 1.763 -1.029 -0.055
C2 0.416 -0.515 0.367
C3 -0.222 -0.874 1.492
C4 0.239 -1.852 2.512
F5 0.307 -1.225 3.754
C6 -0.223 0.469 -0.541
C7 0.530 1.393 -1.266
C8 -0.117 2.309 -2.086
N9 -1.440 2.366 -2.245
C10 -2.158 1.468 -1.564
C11 -1.607 0.516 -0.718
H12 1.713 -1.432 -1.067
H13 2.495 -0.221 -0.066
H14 2.138 -1.804 0.604
H15 -1.172 -0.404 1.722
H16 1.223 -2.263 2.302
H17 -0.473 -2.672 2.614
H18 1.607 1.419 -1.192
H19 0.460 3.038 -2.641
H20 -3.229 1.508 -1.709
H21 -2.250 -0.195 -0.220

Bonds of each atom but hydrogen, with their lengths:
C1: C2 1.502, H12 1.090, H13 1.090, H14 1.084
C2: C1 1.502, C3 1.342, C6 1.484
C3: C2 1.342, C4 1.486, H15 1.085
C4: C3 1.486, F5 1.393, H16 1.087, H17 1.091
F5: C4 1.393
C6: C2 1.484, C7 1.395, C11 1.396
C7: C6 1.395, C8 1.389, H18 1.080
C8: C7 1.389, N9 1.334, H19 1.083
N9: C8 1.334, C10 1.336
C10: N9 1.336, C11 1.388, H20 1.082
C11: C6 1.396, C10 1.388, H21 1.080

Double bond: C2=C3
Aromatic bonds: C6:C7, C6:C11, C7:C8, C8:N9, N9:C10, C10:C11

Angles: C1–C2–C3 125°, C1–C2–C6 116°, C3–C2–C6 119°, C2–C3–C4 127°, C3–C4–F5 109°, C2–C6–C7 122°, C2–C6–C11 122°, C7–C6–C11 117°, C6–C7–C8 119°, C7–C8–N9 124°, C8–N9–C10 116°, N9–C10–C11 124°, C6–C11–C10 120°

CC(C)[C@H]1CCC[C@H](OS(C)(=O)=O)C1:

atom x y z
C1 0.501 1.111 3.174
C2 1.066 0.156 2.125
C3 0.799 -1.283 2.561
C4 0.489 0.443 0.732
C5 0.762 1.874 0.263
C6 0.189 2.148 -1.124
C7 0.711 1.152 -2.152
C8 0.474 -0.274 -1.705
O9 -0.986 -0.442 -1.728
S10 -1.563 -1.888 -1.485
C11 -3.085 -1.694 -2.336
O12 -0.743 -2.840 -2.164
O13 -1.835 -2.071 -0.097
C14 1.022 -0.538 -0.313
H15 0.873 0.851 4.165
H16 0.770 2.148 2.984
H17 -0.589 1.042 3.199
H18 2.152 0.308 2.074
H19 -0.264 -1.517 2.474
H20 1.347 -2.008 1.964
H21 1.093 -1.426 3.601
H22 -0.597 0.302 0.796
H23 0.342 2.590 0.967
H24 1.846 2.039 0.252
H25 0.433 3.163 -1.439
H26 -0.900 2.081 -1.082
H27 1.790 1.276 -2.275
H28 0.250 1.311 -3.127
H29 0.878 -0.989 -2.421
H30 -2.881 -1.512 -3.385
H31 -3.626 -2.626 -2.202
H32 -3.629 -0.870 -1.886
H33 0.803 -1.567 -0.033
H34 2.111 -0.448 -0.375

Bonds of each atom but hydrogen, with their lengths:
C1: C2 1.527, H15 1.090, H16 1.088, H17 1.092
C2: C1 1.527, C3 1.527, C4 1.535, H18 1.098
C3: C2 1.527, H19 1.092, H20 1.087, H21 1.090
C4: C2 1.535, C5 1.530, C14 1.529, H22 1.097
C5: C4 1.530, C6 1.526, H23 1.088, H24 1.097
C6: C5 1.526, C7 1.524, H25 1.090, H26 1.092
C7: C6 1.524, C8 1.513, H27 1.093, H28 1.090
C8: C7 1.513, O9 1.470, C14 1.519, H29 1.090
O9: C8 1.470, S10 1.576
S10: O9 1.576, C11 1.755, O12 1.428, O13 1.426
C11: S10 1.755, H30 1.084, H31 1.086, H32 1.085
O12: S10 1.428
O13: S10 1.426
C14: C4 1.529, C8 1.519, H33 1.089, H34 1.094

Double bonds: S10=O12, S10=O13

Angles: C1–C2–C3 109°, C1–C2–C4 112°, C3–C2–C4 112°, C2–C4–C5 113°, C2–C4–C14 112°, C5–C4–C14 109°, C4–C5–C6 112°, C5–C6–C7 112°, C6–C7–C8 111°, C7–C8–O9 105°, C7–C8–C14 112°, O9–C8–C14 111°, C8–O9–S10 118°, O9–S10–C11 98°, O9–S10–O12 109°, O9–S10–O13 110°, C11–S10–O12 110°, C11–S10–O13 109°, O12–S10–O13 119°, C4–C14–C8 113°

C#CC/C(CB(O)O)=N\C:

atom x y z
C1 -2.496 -1.762 -1.467
C2 -1.998 -1.312 -0.466
C3 -1.365 -0.750 0.726
C4 -0.084 -0.010 0.366
C5 -0.219 1.472 0.163
B6 1.079 2.284 -0.258
O7 2.291 1.712 -0.423
O8 0.922 3.629 -0.446
N9 1.043 -0.588 0.224
C10 1.137 -2.031 0.393
H11 -2.944 -2.158 -2.343
H12 -2.055 -0.057 1.205
H13 -1.156 -1.550 1.438
H14 -0.627 1.911 1.080
H15 -1.005 1.639 -0.580
H16 2.192 0.756 -0.241
H17 1.754 4.038 -0.689
H18 1.107 -2.294 1.451
H19 2.089 -2.367 -0.008
H20 0.336 -2.563 -0.123

Bonds of each atom but hydrogen, with their lengths:
C1: C2 1.205, H11 1.061
C2: C1 1.205, C3 1.462
C3: C2 1.462, C4 1.523, H12 1.089, H13 1.091
C4: C3 1.523, C5 1.502, N9 1.275
C5: C4 1.502, B6 1.588, H14 1.095, H15 1.094
B6: C5 1.588, O7 1.350, O8 1.367
O7: B6 1.350, H16 0.978
O8: B6 1.367, H17 0.958
N9: C4 1.275, C10 1.456
C10: N9 1.456, H18 1.091, H19 1.086, H20 1.091

Double bond: C4=N9
Triple bond: C1#C2

Angles: C1–C2–C3 178°, C2–C3–C4 111°, C3–C4–C5 116°, C3–C4–N9 123°, C5–C4–N9 121°, C4–C5–B6 118°, C5–B6–O7 123°, C5–B6–O8 116°, O7–B6–O8 120°, C4–N9–C10 120°

C#CCCC(=O)O/N=C/Br:

atom x y z
C1 -1.760 1.655 2.905
C2 -0.786 1.516 2.208
C3 0.374 1.316 1.343
C4 0.080 0.265 0.276
C5 1.274 0.075 -0.616
O6 2.314 0.654 -0.519
O7 1.173 -0.842 -1.640
N8 -0.079 -1.492 -1.688
C9 -0.069 -2.300 -2.666
Br10 -1.595 -3.316 -2.992
H11 -2.612 1.785 3.524
H12 0.650 2.258 0.869
H13 1.231 1.008 1.939
H14 -0.186 -0.690 0.726
H15 -0.778 0.550 -0.332
H16 0.770 -2.446 -3.335

Bonds of each atom but hydrogen, with their lengths:
C1: C2 1.206, H11 1.061
C2: C1 1.206, C3 1.461
C3: C2 1.461, C4 1.526, H12 1.090, H13 1.088
C4: C3 1.526, C5 1.502, H14 1.089, H15 1.090
C5: C4 1.502, O6 1.194, O7 1.378
O6: C5 1.194
O7: C5 1.378, N8 1.411
N8: O7 1.411, C9 1.269
C9: N8 1.269, Br10 1.862, H16 1.083
Br10: C9 1.862

Double bonds: C5=O6, N8=C9
Triple bond: C1#C2

Angles: C1–C2–C3 178°, C2–C3–C4 111°, C3–C4–C5 110°, C4–C5–O6 126°, C4–C5–O7 118°, O6–C5–O7 117°, C5–O7–N8 113°, O7–N8–C9 108°, N8–C9–Br10 118°

CS[C@H](O)/C=C/[N+](=O)[O-]:

atom x y z
C1 2.215 -0.161 0.057
S2 1.644 1.343 0.870
C3 -0.113 0.933 1.100
O4 -0.317 -0.147 1.974
C5 -0.755 0.634 -0.208
C6 -1.283 -0.549 -0.498
N7 -1.858 -0.785 -1.814
O8 -2.323 -1.904 -1.998
O9 -1.844 0.114 -2.642
H10 3.299 -0.090 0.017
H11 1.821 -0.237 -0.953
H12 1.935 -1.035 0.638
H13 -0.533 1.861 1.500
H14 0.216 0.009 2.757
H15 -0.757 1.417 -0.952
H16 -1.345 -1.402 0.153

Bonds of each atom but hydrogen, with their lengths:
C1: S2 1.803, H10 1.087, H11 1.087, H12 1.086
S2: C1 1.803, C3 1.819
C3: S2 1.819, O4 1.404, C5 1.487, H13 1.094
O4: C3 1.404, H14 0.960
C5: C3 1.487, C6 1.328, H15 1.080
C6: C5 1.328, N7 1.455, H16 1.075
N7: C6 1.455, O8 1.226, O9 1.222
O8: N7 1.226
O9: N7 1.222

Double bonds: C5=C6, N7=O8

Angles: C1–S2–C3 100°, S2–C3–O4 113°, S2–C3–C5 111°, O4–C3–C5 109°, C3–C5–C6 123°, C5–C6–N7 120°, C6–N7–O8 116°, C6–N7–O9 119°, O8–N7–O9 125°

CP(C)CC(=O)OC(=O)CC(F)(F)F:

atom x y z
C1 -0.466 -1.189 1.473
P2 -1.503 0.172 2.141
C3 -0.222 1.130 3.034
C4 -1.740 1.243 0.627
C5 -0.472 1.601 -0.054
O6 0.236 2.534 0.163
O7 -0.177 0.667 -1.066
C8 1.120 0.306 -1.291
O9 2.017 0.469 -0.522
C10 1.244 -0.396 -2.623
C11 0.700 -1.804 -2.581
F12 0.951 -2.429 -3.735
F13 1.263 -2.519 -1.603
F14 -0.621 -1.837 -2.389
H15 -0.302 -1.903 2.279
H16 0.505 -0.854 1.109
H17 -0.996 -1.706 0.673
H18 -0.646 2.069 3.388
H19 0.655 1.345 2.424
H20 0.082 0.550 3.904
H21 -2.401 0.703 -0.049
H22 -2.226 2.156 0.966
H23 0.700 0.147 -3.393
H24 2.298 -0.458 -2.876

Bonds of each atom but hydrogen, with their lengths:
C1: P2 1.837, H15 1.089, H16 1.090, H17 1.090
P2: C1 1.837, C3 1.832, C4 1.870
C3: P2 1.832, H18 1.089, H19 1.090, H20 1.089
C4: P2 1.870, C5 1.483, H21 1.089, H22 1.088
C5: C4 1.483, O6 1.191, O7 1.408
O6: C5 1.191
O7: C5 1.408, C8 1.365
C8: O7 1.365, O9 1.193, C10 1.511
O9: C8 1.193
C10: C8 1.511, C11 1.510, H23 1.088, H24 1.086
C11: C10 1.510, F12 1.336, F13 1.336, F14 1.335
F12: C11 1.336
F13: C11 1.336
F14: C11 1.335

Double bonds: C5=O6, C8=O9

Angles: C1–P2–C3 100°, C1–P2–C4 102°, C3–P2–C4 101°, P2–C4–C5 114°, C4–C5–O6 128°, C4–C5–O7 110°, O6–C5–O7 122°, C5–O7–C8 120°, O7–C8–O9 125°, O7–C8–C10 110°, O9–C8–C10 125°, C8–C10–C11 112°, C10–C11–F12 110°, C10–C11–F13 112°, C10–C11–F14 113°, F12–C11–F13 108°, F12–C11–F14 107°, F13–C11–F14 107°